Geometry of CC(=O)C[C@H](C)N=O, C5H9NO2 (computed, isolated molecules, Å, at the energy minimum)

17
C5H9NO2
H -0.241 0.291 -3.386
H -1.749 0.346 -2.431
H -1.447 0.900 0.125
H 1.968 -0.549 2.274
H 0.870 1.339 1.124
C 1.348 -0.725 1.397
O -1.554 0.409 2.515
C -0.732 -0.042 -2.478
O 1.158 0.895 -1.374
H -1.072 -0.796 0.097
H -0.802 -1.130 -2.479
H 1.987 -0.769 0.519
C 0.057 0.399 -1.274
H 0.842 -1.683 1.519
N -0.353 0.526 2.552
C -0.613 0.195 0.068
C 0.331 0.395 1.231

Rotational constants (GHz): 3.653, 1.227, 1.030